**Computed electron affinities of radicals (gas phase, 298.15 K, ±2 kJ/mol)**

| radical | anion | electron affinity (kJ/mol) |
| --- | --- | --- |
| [CH2]C(=O)OCC1CCC1 | [CH2-]C(=O)OCC1CCC1 | 174 |